Heats of reaction, calculated (isolated molecules, 298.15 K, ±0.6 kcal/mol)

reaction: type, reaction enthalpy (kcal/mol)
C=CCC(OC)OC + hydrogen ([H][H]) → CCCC(OC)OC: hydrogenation of the C=C bond, -30.3
C=CCC(OC)OC + hydrogen bromide (Br) → COC(CCCBr)OC: addition of hydrogen bromide to the C=C bond, -17.5
C=CCC(OC)OC + water (O) → COC(CCCO)OC: addition of water to the C=C bond, -8.6
C=CCC(OC)OC + chlorine (ClCl) → C=CCC(OC)OCCl + hydrogen chloride (Cl): chlorination of a saturated carbon, -31.8
C=CCC(OC)OC + chlorine (ClCl) → C=CCC(Cl)(OC)OC + hydrogen chloride (Cl): chlorination of a saturated carbon, -35.0
C=CCC(OC)OC + methane (C) → propene (C=CC) + COC(C)OC: exchange of groups with methane, 2.1
C=CCC(OC)OC + hydrogen bromide (Br) → COC(CC(C)Br)OC: addition of hydrogen bromide to the C=C bond, -20.0
C=CCC(OC)OC + hydrogen chloride (Cl) → COC(CC(C)Cl)OC: addition of hydrogen chloride to the C=C bond, -18.1